**Computed dissociation curves (gas phase, molecules kept rigid in the shapes that they have in contact, zero with the same shapes far apart, ±0.4 kJ/mol)**

**CC(C)/C=C/N and ethylene oxide, C1CO1, N···O**

| distance (Å) | energy (kJ/mol) |
| --- | --- |
| 2.61 | -9.3 |
| 2.81 | -21.4 |
| 3.01 | -24.1 |
| 3.21 | -22.7 |
| 3.41 | -19.9 |
| 3.71 | -15.2 |
| 4.01 | -11.3 |
| 4.51 | -6.8 |
| 5.01 | -4.2 |
| 6.01 | -1.8 |
| 7.01 | -0.9 |
| 9.01 | -0.3 |

**CN(C)CF and hydrogen chloride, Cl, N···H**

| distance (Å) | energy (kJ/mol) |
| --- | --- |
| 1.26 | -11.6 |
| 1.46 | -38.9 |
| 1.66 | -44.6 |
| 1.86 | -41.6 |
| 2.06 | -35.6 |
| 2.36 | -26.0 |
| 2.66 | -18.3 |
| 3.16 | -9.9 |
| 3.66 | -5.4 |
| 4.66 | -1.9 |
| 5.66 | -0.7 |
| 7.66 | -0.1 |

**CC/C=C/CCl and acetamide, CC(N)=O, Cl···H**

| distance (Å) | energy (kJ/mol) |
| --- | --- |
| 2.26 | -19.0 |
| 2.46 | -27.2 |
| 2.66 | -29.1 |
| 2.86 | -27.9 |
| 3.06 | -25.4 |
| 3.36 | -20.8 |
| 3.66 | -16.6 |
| 4.16 | -11.0 |
| 4.66 | -7.4 |
| 5.66 | -3.5 |
| 6.66 | -1.8 |
| 8.66 | -0.7 |

**N-methylacetamide, CNC(C)=O and bromine, BrBr, O···Br**

| distance (Å) | energy (kJ/mol) |
| --- | --- |
| 2.25 | -9.9 |
| 2.45 | -24.3 |
| 2.65 | -27.5 |
| 2.85 | -25.8 |
| 3.05 | -22.5 |
| 3.35 | -17.0 |
| 3.65 | -12.4 |
| 4.15 | -7.4 |
| 4.65 | -4.5 |
| 5.65 | -1.7 |
| 6.65 | -0.6 |
| 8.65 | -0.2 |